## Geometry (computed, isolated molecules, Å, at the energy minimum)

### CS(=O)(=O)/C=C/C=C/C=C\c1ccc(C#N)cc1, C14H13NO2S

31
C14H13NO2S
H -1.394 1.573 2.166
C -0.116 0.974 0.598
H 0.112 0.187 -0.111
C 3.641 0.985 -3.120
H -3.276 0.075 3.062
C 0.676 2.183 0.565
C 2.654 0.098 -0.673
C -5.428 -1.738 1.726
N 5.037 -1.998 -4.315
C -1.149 0.798 1.448
H 3.465 -1.816 -1.210
C 4.485 -1.263 -3.610
O -3.203 -2.998 1.291
C 2.462 1.432 -1.049
H 0.317 3.003 1.176
H 4.032 1.322 -4.069
C 3.314 -0.789 -1.509
H 2.312 -0.239 0.296
H -6.000 -2.664 1.749
H 2.863 2.897 -2.567
O -3.917 -2.601 3.642
H -5.368 -1.349 0.714
C -1.948 -0.405 1.451
H 2.199 3.398 -0.175
S -3.806 -2.158 2.284
C 1.775 2.400 -0.185
H -5.861 -1.013 2.409
H -1.702 -1.184 0.737
C 3.802 -0.349 -2.740
C 2.985 1.863 -2.274
C -2.964 -0.623 2.296

Rotational constants (GHz): 0.715, 0.115, 0.103

### CS(=O)(=O)/C=C/C=C\C=C/c1ccc(C#N)cc1, C14H13NO2S

31
C14H13NO2S
C -3.584 1.452 0.144
S -4.657 1.872 1.464
H 2.288 1.006 -0.763
C -1.435 0.574 -0.638
C 4.612 -2.082 -0.713
H 0.397 -0.172 -1.299
H 1.758 -1.268 2.069
O -4.000 1.554 2.698
H 5.277 -2.932 -0.694
C 4.837 -1.048 -1.624
H -5.649 -0.266 1.382
H -2.146 0.703 1.435
C 3.541 -2.003 0.161
H 4.187 0.870 -2.334
H -3.931 1.719 -0.845
C 2.664 -0.911 0.134
C 0.294 -0.425 0.850
C -0.225 0.008 -0.431
H -1.722 0.814 -1.655
C 1.544 -0.873 1.083
N 6.845 -1.172 -3.259
H -6.720 1.002 2.048
H 3.370 -2.802 0.870
O -5.151 3.195 1.222
C 2.917 0.127 -0.769
C 5.948 -1.117 -2.528
C -2.391 0.897 0.398
C 3.991 0.062 -1.644
H -0.393 -0.444 1.686
H -6.457 0.908 0.287
C -6.008 0.752 1.265

Rotational constants (GHz): 1.541, 0.095, 0.092

### CS(=O)(=O)/C=C/C=C/C=C\c1ccc(Cl)cc1, C13H13ClO2S

30
C13H13ClO2S
C 2.309 1.591 -0.815
C 0.472 3.011 0.150
H 1.607 1.144 -1.505
C 1.871 2.575 0.078
H 2.506 3.970 1.583
C 3.643 1.207 -0.862
C -2.917 -2.078 -0.474
H -4.607 -4.026 0.893
C -1.795 0.093 -0.218
H -3.603 -5.494 0.764
C 2.821 3.191 0.901
C -0.659 0.796 -0.028
O -3.638 -4.205 -1.732
O -1.434 -4.199 -0.575
H -3.903 -1.654 -0.611
C -0.630 2.238 0.059
C -1.809 -1.349 -0.278
S -2.815 -3.817 -0.624
H 3.977 0.452 -1.558
H 0.272 0.255 0.092
H -3.008 -4.096 1.708
H -1.594 2.732 0.097
H 4.881 3.284 1.516
H 0.323 4.073 0.311
C 4.155 2.813 0.870
H -0.865 -1.874 -0.176
H -2.738 0.616 -0.342
C -3.592 -4.409 0.848
C 4.555 1.816 -0.010
Cl 6.217 1.342 -0.063

Rotational constants (GHz): 0.709, 0.109, 0.098